Enthalpies of isomers, computed (gas phase, 298.15 K)

C12H11ClO3 (±0.7 kcal/mol)

isomer	relative enthalpy (kcal/mol)
CC(=O)O[C@H](C=O)/C=C/c1ccc(Cl)cc1	3.6
CC(=O)/C=C/C(=O)OCc1ccc(Cl)cc1	0.0

C5H5BrO4 (±0.5 kcal/mol)

isomer	relative enthalpy (kcal/mol)
COC(=O)C(=O)CC(=O)Br	23.9
O=CCC(=O)OC(=O)CBr	21.9
O=C(O)CC(=O)CC(=O)Br	6.6
O=C1O[C@H](C(=O)O)C[C@H]1Br	4.9
O=C(O)[C@H]1C[C@H](Br)OC1=O	0.0

C12H20O2S (±0.7 kcal/mol)

isomer	relative enthalpy (kcal/mol)
COC(Cc1cccs1)(OC)C(C)(C)C	34.0
COC(CC(C)(C)C)(OC)c1cccs1	31.0
COC(=O)[C@H]1CC[C@H]1SC1CCCCC1	18.9
COC(=O)[C@]12CCCCC[C@@H]1CCCS2	4.4
COC(=O)[C@H]1CCCC[C@@H]2SCCC[C@H]21	2.8
COC(=O)[C@H]1CCS[C@@H]2CCCC[C@H]2C1	0.0

C17H28N2S (±0.3 kcal/mol)

isomer	relative enthalpy (kcal/mol)
CC(C)[C@H](CC[C@]12CCCC[C@@H]1CCS2)c1ncc[nH]1	5.3
CC(C)[C@H](CC[C@]12CCCC[C@H]1CCS2)c1ncc[nH]1	2.7
CC(C)[C@H](CC[C@@]12CCCC[C@H]1CCS2)c1ncc[nH]1	1.6
CC(C)[C@H](CC[C@@]12CCCC[C@@H]1CCS2)c1ncc[nH]1	0.0

C11H22N2O4S (±0.3 kcal/mol)

isomer	relative enthalpy (kcal/mol)
CCO[C@]1(C(=O)OC)C[C@H](C)[C@H](NO)[C@@H](SC)N1	2.1
CCO[C@]1(C(=O)OC)C[C@H](C)[C@H](NO)[C@H](SC)N1	1.2
CCO[C@]1(C(=O)OC)C[C@H](C)[C@@H](NO)[C@@H](SC)N1	0.4
CCO[C@]1(C(=O)OC)C[C@@H](C)[C@H](NO)[C@H](SC)N1	0.0

C15H21NO (±0.3 kcal/mol)

isomer	relative enthalpy (kcal/mol)
c1ccc(NC[C@H]2CC[C@H]3CCO[C@@H]3C2)cc1	3.8
c1ccc(NC[C@H]2CC[C@@H]3CCO[C@H]3C2)cc1	1.6
c1ccc(NC[C@H]2CC[C@H]3CCO[C@H]3C2)cc1	1.5
c1ccc(NC[C@H]2CC[C@@H]3CCO[C@@H]3C2)cc1	0.0

C12H20F3NO (±0.3 kcal/mol)

isomer	relative enthalpy (kcal/mol)
CC(C)[C@H]1NCC[C@@]1(F)C(F)(F)OCC1CC1	0.4
CC(C)[C@H]1NCC[C@]1(F)C(F)(F)OCC1CC1	0.0

C14H19ClSi (±0.7 kcal/mol)

isomer	relative enthalpy (kcal/mol)
C[Si](C)(C)/C=C/[C@H]1C[C@H]1c1ccc(Cl)cc1	2.5
C[Si](C)(C)[C@H]1C[C@@H]1/C=C/c1ccc(Cl)cc1	0.0